## Geometry, calculated (isolated molecules, Å, at the energy minimum)

22
C7H12O3
H -2.299 0.775 0.690
C -1.718 1.248 -0.105
C 0.134 -0.406 0.210
O 2.336 -1.206 0.424
H -2.305 -1.349 -0.742
C 2.049 -0.383 1.569
H -2.423 1.674 -0.818
O 1.260 -1.874 -1.416
H -2.336 -0.382 -2.213
H -0.434 -1.077 0.868
H -1.138 2.063 0.325
H 2.957 0.151 1.833
O 1.431 1.669 0.417
H -1.063 -1.587 -1.979
H 1.733 -1.019 2.396
C -1.677 -0.843 -1.478
C 0.933 0.540 1.109
H 2.017 1.373 -0.286
H -0.231 0.736 -1.555
C 1.246 -1.255 -0.393
H 0.353 0.931 1.940
C -0.826 0.223 -0.796
SMILES: CC(C)[C@H]1C(=O)OC[C@H]1O

31
C13H16O2
C -2.030 -0.215 -2.033
H 1.283 -2.393 -2.707
C -0.193 0.276 1.197
H 0.414 -1.598 2.039
H 1.803 1.163 -1.576
C 0.488 -0.495 -2.070
C 1.324 1.431 3.252
H -0.627 1.185 -1.344
O -3.024 -0.320 -1.116
H -0.867 -1.445 0.154
C 1.799 0.073 -1.538
H 0.369 -0.183 -3.110
C -2.500 -0.074 0.197
O -2.224 -0.352 -3.205
H 1.750 -0.586 3.849
H 1.970 -0.224 -0.503
H 2.637 -0.289 -2.133
C -1.001 -0.362 0.101
C 0.503 -2.019 -2.045
H -0.613 2.307 0.616
C 1.233 0.049 3.143
H -0.446 -2.436 -2.381
H 0.716 -2.400 -1.045
H 0.716 3.314 2.416
C -0.101 1.664 1.321
C 0.652 2.237 2.338
C -0.715 0.092 -1.333
H -3.023 -0.723 0.893
H -2.687 0.968 0.462
C 0.478 -0.521 2.123
H 1.912 1.878 4.040
SMILES: CC(C)[C@H]1C(=O)OC[C@@H]1c1ccccc1